Computed tautomeric equilibria (gas phase, 298.15 K, ±0.02 eV)

tautomer A                                   tautomer B                                   ΔH (A to B) (eV)  ΔG (A to B) (eV)  B at equilibrium (%)
CC(=O)OOC(=O)CCC(=O)O                        C=C(O)OOC(=O)CCC(=O)O                        1.008             1.056             <1
CC(=O)OOC(=O)CCC(=O)O                        C=C(O)OOC(O)=CCC(=O)O                        1.847             1.890             <1
CC(C)(C)c1ccccc1C#Cc1c[nH]nc1C#C[Si](C)(C)C  CC(C)(C)c1ccccc1C#Cc1cn[nH]c1C#C[Si](C)(C)C  0.005             -0.006            56
CC1CC(C(F)(F)F)CCC1=O                        CC1=C(O)CCC(C(F)(F)F)C1                      0.366             0.345             <1
CC1CC(C(F)(F)F)CCC1=O                        CC1CC(C(F)(F)F)CC=C1O                        0.415             0.420             <1